Calculated positions (bohr) and forces (hartree/bohr, ±0.00018), distorted molecules. Atoms in the order of the SMILES, hydrogens last

## C=C[C@H](CO)O/C=C/CO

Energy above the relaxed shape: 0.0588 hartree

atom x y z Fx Fy Fz
C1 -2.606 1.237 4.759 0.0099 0.0052 -0.0110
C2 -2.891 -0.197 2.754 -0.0067 -0.0650 -0.0331
C3 -2.548 0.575 -0.021 -0.0466 0.0458 0.0186
C4 -4.987 0.096 -1.570 0.0014 0.0225 0.0498
O5 -5.506 -2.433 -1.605 -0.0030 -0.0375 -0.0113
O6 -0.622 -0.689 -1.304 -0.0261 0.0078 0.0128
C7 1.581 0.076 -0.410 0.1025 -0.1249 -0.1653
C8 3.711 -1.069 -1.761 -0.0822 0.0454 0.0379
C9 6.240 -0.447 -0.950 0.0368 -0.0026 0.0393
O10 7.751 0.959 -2.664 -0.0377 0.0414 -0.0234
H11 -2.136 3.171 4.569 0.0041 0.0183 -0.0008
H12 -2.523 0.441 6.568 -0.0084 -0.0079 0.0241
H13 -3.393 -2.311 2.955 0.0107 0.0361 0.0000
H14 -2.191 2.714 0.105 -0.0010 -0.0250 -0.0113
H15 -4.849 0.931 -3.391 0.0017 0.0082 -0.0182
H16 -6.578 0.916 -0.470 0.0103 0.0028 -0.0118
H17 -4.166 -3.295 -2.485 -0.0026 0.0010 0.0017
H18 1.764 0.926 1.185 0.0073 0.0610 0.1001
H19 3.343 -2.300 -3.404 0.0016 0.0106 0.0110
H20 7.300 -2.200 -0.607 0.0009 0.0037 -0.0032
H21 6.268 0.538 0.965 -0.0071 -0.0090 -0.0209
H22 6.585 2.390 -3.279 0.0344 -0.0381 0.0152

## O=C[C@H]1CC[C@H]1c1ccc(C(F)(F)F)cc1

Energy above the relaxed shape: 0.1708 hartree

atom x y z Fx Fy Fz
O1 -0.273 -6.160 -1.494 -0.0109 0.0346 0.0563
C2 -1.377 -4.627 -0.001 0.0125 -0.0498 -0.0911
C3 -0.769 -4.009 2.606 -0.0448 0.0030 0.0159
C4 1.580 -5.377 3.578 -0.0241 0.0186 0.0334
C5 3.169 -3.117 2.774 -0.0635 0.0611 0.1486
C6 0.526 -1.159 2.745 0.0299 -0.1006 -0.0384
C7 -0.004 0.587 0.484 0.0169 -0.0043 0.1005
C8 1.389 0.623 -1.688 0.0293 -0.1273 0.0700
C9 0.858 2.339 -3.301 0.0082 0.0977 -0.1502
C10 -0.792 4.252 -2.779 -0.0079 0.0368 0.0143
C11 -1.391 6.449 -4.674 0.0554 -0.0629 -0.0310
F12 -3.458 5.841 -5.924 -0.0281 0.0184 0.0084
F13 0.377 6.450 -6.728 -0.0128 0.0066 0.0412
F14 -1.358 8.703 -3.666 -0.0129 0.0025 -0.0020
C15 -1.888 4.327 -0.254 -0.0080 0.1720 -0.2390
C16 -1.525 2.685 1.238 0.0403 -0.1991 0.1436
H17 -2.946 -3.795 -1.078 -0.0066 0.0142 0.0200
H18 -2.751 -4.287 3.670 0.0430 0.0091 -0.0173
H19 1.966 -7.120 2.581 0.0016 -0.0050 0.0068
H20 1.288 -5.523 5.726 0.0150 -0.0051 -0.0330
H21 3.725 -3.313 1.093 0.0538 -0.0127 -0.1332
H22 4.545 -2.353 4.168 -0.0034 -0.0096 -0.0171
H23 0.227 -0.847 4.712 -0.0048 0.0324 0.0072
H24 2.690 -0.995 -2.232 -0.0169 0.0242 0.0137
H25 1.917 2.319 -5.226 -0.0236 0.0039 0.0352
H26 -3.000 5.856 -0.059 -0.0393 0.0511 0.0198
H27 -2.503 2.773 2.992 0.0017 -0.0099 0.0174

## COC/C=C\[C@H](C=O)[N+](=O)[O-]

Energy above the relaxed shape: 0.3262 hartree

atom x y z Fx Fy Fz
C1 -2.310 -2.896 -3.297 -0.1077 -0.0505 -0.2217
O2 -1.450 -1.755 -1.388 0.1306 -0.0079 0.0456
C3 1.356 -2.640 -1.705 -0.0216 -0.0605 0.1938
C4 2.743 -1.683 0.953 -0.1233 0.0989 -0.0319
C5 2.058 0.496 2.380 -0.0597 -0.0759 -0.1241
C6 -0.417 2.130 1.956 0.3343 0.1334 0.0533
C7 -0.136 3.768 -0.208 0.0306 -0.0189 -0.0207
O8 1.303 2.834 -1.706 -0.0111 0.0423 -0.0357
N9 -0.960 3.360 4.037 -0.1037 0.1118 0.1490
O10 -3.420 4.537 3.847 0.1050 -0.0443 0.0128
O11 0.455 3.525 5.957 -0.0446 0.0016 -0.0547
H12 -2.465 -5.018 -4.061 0.0220 0.0233 0.0520
H13 -1.357 -2.284 -5.626 -0.0189 -0.0009 0.0639
H14 -4.351 -2.435 -3.646 0.0141 0.0056 0.0076
H15 2.574 -2.123 -3.061 0.0189 0.0296 -0.0686
H16 1.478 -5.064 -1.326 -0.0129 0.0728 -0.0215
H17 4.418 -2.325 1.402 0.0831 -0.0461 0.0210
H18 2.915 0.781 3.977 0.0536 0.0203 0.0848
H19 -1.539 1.106 1.610 -0.2874 -0.2517 -0.0858
H20 -1.288 5.446 -0.066 -0.0012 0.0173 -0.0191

## CC(=O)O[C@H](CCC#N)c1cccs1

Energy above the relaxed shape: 0.1188 hartree

atom x y z Fx Fy Fz
C1 4.599 -3.105 -4.524 -0.0002 -0.0002 -0.0002
C2 3.724 -1.774 -2.183 0.0027 0.0010 0.0003
O3 4.958 -0.345 -0.923 -0.0013 -0.0006 -0.0009
O4 1.298 -2.391 -1.652 -0.0029 0.0020 0.0010
C5 0.200 -1.090 0.473 0.0055 0.0037 0.0039
C6 -1.999 -2.738 1.311 -0.0011 0.0011 -0.0003
C7 -3.417 -1.610 3.561 0.0004 -0.0003 0.0001
C8 -1.769 -1.273 5.757 0.0013 0.0004 0.0018
N9 -0.416 -1.017 7.455 -0.0012 -0.0004 -0.0013
C10 -0.571 1.533 -0.228 -0.0582 -0.1455 -0.0775
C11 -0.192 3.721 0.414 0.2329 0.0314 0.2525
C12 -0.953 5.906 -0.193 -0.0751 0.1109 -0.0695
C13 -2.625 5.302 -2.062 -0.0267 0.0127 -0.0276
S14 -2.781 2.106 -2.551 -0.0299 -0.0069 -0.0332
H15 4.218 -5.118 -4.378 -0.0001 0.0001 0.0000
H16 3.550 -2.381 -6.139 0.0000 -0.0001 0.0001
H17 6.602 -2.770 -4.788 0.0000 0.0001 0.0001
H18 1.613 -0.952 1.966 0.0003 0.0010 0.0006
H19 -3.321 -2.956 -0.255 0.0000 -0.0001 -0.0001
H20 -1.276 -4.605 1.790 0.0004 0.0005 -0.0003
H21 -4.205 0.226 3.064 -0.0004 0.0003 -0.0001
H22 -4.975 -2.839 4.106 0.0000 0.0002 -0.0003
H23 1.634 3.778 2.338 -0.0493 -0.0023 -0.0510
H24 -0.567 7.819 0.395 0.0052 -0.0074 0.0050
H25 -3.754 6.560 -3.195 -0.0026 -0.0015 -0.0031

## CC(=O)[C@H]1NC(=O)[C@@H]1C(N)=O

Energy above the relaxed shape: 0.0496 hartree

atom x y z Fx Fy Fz
C1 -5.016 0.996 -0.025 -0.0371 0.0265 0.1128
C2 -3.262 -0.418 1.701 0.0195 0.0360 -0.0151
O3 -3.969 -2.108 2.977 -0.0067 -0.0368 0.0286
C4 -0.454 0.461 1.693 -0.0209 -0.0597 -0.0256
N5 1.271 -1.142 3.189 -0.0469 0.0306 0.0339
C6 2.458 -2.130 1.251 0.0924 -0.0254 -0.0346
O7 4.418 -3.443 1.097 -0.0511 0.0209 0.0007
C8 0.965 -0.601 -0.724 -0.0118 -0.0119 0.0176
C9 2.212 1.285 -2.418 0.0732 -0.0708 0.0114
N10 4.522 0.510 -3.275 -0.0082 -0.1024 0.0637
O11 1.434 3.258 -2.959 -0.0571 0.0889 -0.0179
H12 -4.054 1.430 -1.538 0.0425 0.0289 -0.0887
H13 -6.656 -0.132 -0.296 -0.0131 -0.0046 -0.0058
H14 -5.573 2.916 1.077 0.0117 -0.0439 -0.0280
H15 -0.337 2.416 1.827 0.0087 0.0357 0.0093
H16 0.897 -1.729 4.973 0.0092 -0.0034 -0.0051
H17 -0.038 -2.004 -1.858 -0.0092 0.0059 -0.0002
H18 5.378 -1.166 -2.407 -0.0248 0.0460 -0.0242
H19 5.587 1.542 -4.282 0.0297 0.0393 -0.0329

## c1coc([C@H]2C[C@@H]2c2ccncc2)c1

Energy above the relaxed shape: 0.0266 hartree

atom x y z Fx Fy Fz
C1 5.338 -5.698 1.829 -0.0704 -0.1474 -0.0076
C2 6.433 -3.627 1.923 0.0813 0.1517 0.0128
O3 4.710 -1.578 1.962 0.0185 -0.0122 -0.0026
C4 2.397 -2.659 1.812 -0.0114 0.0109 -0.0020
C5 0.185 -0.949 1.675 0.0470 -0.0043 0.0041
C6 0.333 1.531 2.994 0.0093 0.0160 0.0195
C7 0.401 1.441 0.169 -0.0104 0.0054 0.0050
C8 -1.815 2.231 -1.330 -0.0105 0.0117 -0.0101
C9 -2.333 1.131 -3.655 0.0073 -0.0180 -0.0071
C10 -4.461 1.886 -5.061 0.0315 -0.0234 -0.0123
N11 -5.944 3.696 -4.329 -0.0289 0.0156 0.0059
C12 -5.500 4.739 -2.066 -0.0087 0.0145 -0.0127
C13 -3.479 4.167 -0.581 0.0130 -0.0222 0.0015
C14 2.634 -5.178 1.746 -0.0188 -0.0378 -0.0039
H15 6.139 -7.652 1.797 -0.0058 0.0261 0.0007
H16 8.421 -2.986 2.082 -0.0202 -0.0087 -0.0029
H17 -1.522 -1.906 1.640 -0.0313 -0.0138 -0.0007
H18 -1.357 2.186 3.981 0.0056 -0.0012 -0.0065
H19 2.139 2.023 3.944 -0.0171 -0.0069 -0.0082
H20 2.203 1.822 -0.658 0.0082 -0.0008 -0.0045
H21 -1.078 -0.392 -4.358 -0.0110 0.0114 0.0040
H22 -4.831 0.979 -6.905 0.0005 0.0069 0.0118
H23 -6.768 6.244 -1.499 -0.0014 -0.0019 -0.0010
H24 -3.252 5.110 1.169 0.0041 0.0077 0.0143
H25 1.089 -6.621 1.592 0.0197 0.0205 0.0025